## Conformers, computed (isolated molecules, atoms numbered as in the SMILES, hydrogens last, from a machine-learned potential, ±0.4 kJ/mol)

### COC(=O)[C@]1(CCO)[C@H]([C@@H](O)N(C)C)[C@H]2O[C@@H](Cl)CC[C@H]21

conformer,shape,relative energy (kJ/mol)
1,C1-O2-C3-O4 -7°; O2-C3-C5-C6 -46°; C3-C5-C6-C7 -71°; C5-C6-C7-O8 49°; C6-C7-O8-H29 -93°; hydrogen bond O8-H···O11 1.94 Å,0.00
2,C1-O2-C3-O4 2°; O2-C3-C5-C6 175°; C3-C5-C6-C7 -68°; C5-C6-C7-O8 -72°; C6-C7-O8-H29 86°; hydrogen bond O8-H···O11 1.85 Å,12.84
3,C1-O2-C3-O4 6°; O2-C3-C5-C6 -131°; C3-C5-C6-C7 -33°; C5-C6-C7-O8 -56°; C6-C7-O8-H29 82°; hydrogen bond O8-H···O4 1.98 Å,20.12
4,C1-O2-C3-O4 5°; O2-C3-C5-C6 -160°; C3-C5-C6-C7 70°; C5-C6-C7-O8 -39°; C6-C7-O8-H29 -51°; hydrogen bond O8-H···O4 2.09 Å,21.21
5,C1-O2-C3-O4 -3°; O2-C3-C5-C6 -66°; C3-C5-C6-C7 52°; C5-C6-C7-O8 52°; C6-C7-O8-H29 -77°,23.97

### Nc1cocc1Cc1ccccc1

conformer,shape,relative energy (kJ/mol)
1,H14-N1-C2-C3 14°; C5-C6-C7-C8 -122°; C6-C7-C8-C9 46°,0.00
2,H14-N1-C2-C3 -138°; C5-C6-C7-C8 -4°; C6-C7-C8-C9 89°,5.89
3,H14-N1-C2-C3 -140°; C5-C6-C7-C8 -92°; C6-C7-C8-C9 -50°,9.19

### CC(=O)c1c[nH]c2cc(C(C)(C)C)ccc12

conformer,shape,relative energy (kJ/mol)
1,C1-C2-C4-C5 0°; C8-C9-C10-C11 -120°,0.00
2,C1-C2-C4-C5 -180°; C8-C9-C10-C11 2°,3.23

### CC(=O)C[C@H]1NC(=O)[C@@H]1CCO

conformer,shape,relative energy (kJ/mol)
1,C1-C2-C4-C5 -177°; C2-C4-C5-N6 -172°; C7-C9-C10-C11 71°; C9-C10-C11-O12 -75°; C10-C11-O12-H25 57°; hydrogen bond O12-H···O8 1.95 Å,0.00
2,C1-C2-C4-C5 -177°; C2-C4-C5-N6 -174°; C7-C9-C10-C11 -174°; C9-C10-C11-O12 71°; C10-C11-O12-H25 -83°; hydrogen bond O12-H···O3 1.87 Å,2.39
3,C1-C2-C4-C5 178°; C2-C4-C5-N6 66°; C7-C9-C10-C11 75°; C9-C10-C11-O12 66°; C10-C11-O12-H25 -167°,5.61
4,C1-C2-C4-C5 -89°; C2-C4-C5-N6 -172°; C7-C9-C10-C11 -175°; C9-C10-C11-O12 69°; C10-C11-O12-H25 -164°,8.45

### CSCNS(=O)(=O)CS(C)(=O)=O

conformer,shape,relative energy (kJ/mol)
1,C1-S2-C3-N4 -66°; S2-C3-N4-S5 148°; C3-N4-S5-O6 -178°; N4-S5-C8-S9 63°; S5-C8-S9-C10 74°; hydrogen bond N4-H···O11 2.28 Å,0.00
2,C1-S2-C3-N4 68°; S2-C3-N4-S5 -113°; C3-N4-S5-O6 12°; N4-S5-C8-S9 68°; S5-C8-S9-C10 74°,4.67
3,C1-S2-C3-N4 72°; S2-C3-N4-S5 -135°; C3-N4-S5-O6 -27°; N4-S5-C8-S9 66°; S5-C8-S9-C10 76°,4.92
4,C1-S2-C3-N4 81°; S2-C3-N4-S5 -170°; C3-N4-S5-O6 -40°; N4-S5-C8-S9 64°; S5-C8-S9-C10 74°; hydrogen bond N4-H···O12 2.26 Å,5.14
5,C1-S2-C3-N4 -70°; S2-C3-N4-S5 175°; C3-N4-S5-O6 6°; N4-S5-C8-S9 70°; S5-C8-S9-C10 72°,6.81

### OC(O)(S)Cc1ccco1

conformer,shape,relative energy (kJ/mol)
1,H11-O1-C2-O3 -77°; O1-C2-O3-H12 -56°; O1-C2-S4-H13 169°; O1-C2-C5-C6 -65°; C2-C5-C6-C7 -116°,0.00
2,H11-O1-C2-O3 163°; O1-C2-O3-H12 59°; O1-C2-S4-H13 179°; O1-C2-C5-C6 -65°; C2-C5-C6-C7 -123°,1.84
3,H11-O1-C2-O3 57°; O1-C2-O3-H12 70°; O1-C2-S4-H13 -52°; O1-C2-C5-C6 -65°; C2-C5-C6-C7 -88°,1.92
4,H11-O1-C2-O3 54°; O1-C2-O3-H12 88°; O1-C2-S4-H13 164°; O1-C2-C5-C6 -174°; C2-C5-C6-C7 -95°,5.19
5,H11-O1-C2-O3 69°; O1-C2-O3-H12 50°; O1-C2-S4-H13 -63°; O1-C2-C5-C6 67°; C2-C5-C6-C7 -62°,5.58

18
OC(O)(S)Cc1ccco1 conformer 1, 0.00 kJ/mol
O -0.545 1.673 1.464
C -0.535 0.287 1.632
O -1.696 -0.307 1.142
S -0.401 0.117 3.451
C 0.640 -0.381 0.915
C 0.566 -0.243 -0.562
C 0.431 -1.125 -1.580
C 0.405 -0.355 -2.789
C 0.520 0.939 -2.415
O 0.624 1.034 -1.057
H -0.344 1.856 0.538
H -2.435 0.122 1.584
H -0.650 -1.197 3.447
H 0.644 -1.441 1.161
H 1.557 0.063 1.301
H 0.351 -2.193 -1.481
H 0.315 -0.718 -3.797
H 0.551 1.867 -2.953

18
OC(O)(S)Cc1ccco1 conformer 2, 1.84 kJ/mol
O -1.785 -1.110 -1.046
C -0.687 -0.444 -1.599
O -0.451 -0.966 -2.858
S -1.176 1.334 -1.685
C 0.597 -0.674 -0.804
C 0.574 -0.114 0.568
C 1.362 0.768 1.227
C 0.801 0.918 2.538
C -0.287 0.118 2.577
O -0.443 -0.529 1.384
H -1.790 -0.949 -0.095
H -1.247 -0.827 -3.380
H -0.015 1.770 -2.190
H 1.428 -0.231 -1.349
H 0.745 -1.756 -0.784
H 2.230 1.259 0.826
H 1.162 1.538 3.339
H -1.019 -0.105 3.330

18
OC(O)(S)Cc1ccco1 conformer 3, 1.92 kJ/mol
O 0.595 -0.891 1.839
C 1.436 -0.513 0.796
O 1.537 -1.510 -0.177
S 3.170 -0.325 1.349
C 0.873 0.792 0.223
C -0.461 0.590 -0.398
C -0.842 0.227 -1.653
C -2.271 0.124 -1.629
C -2.642 0.434 -0.364
O -1.555 0.718 0.400
H 0.942 -1.717 2.193
H 0.684 -1.541 -0.630
H 2.858 0.493 2.359
H 0.809 1.528 1.022
H 1.572 1.149 -0.528
H -0.185 0.079 -2.493
H -2.926 -0.137 -2.441
H -3.593 0.499 0.131

18
OC(O)(S)Cc1ccco1 conformer 4, 5.19 kJ/mol
O 1.696 -1.391 -2.160
C 0.970 -0.431 -1.453
O -0.197 -0.059 -2.123
S 2.016 1.067 -1.347
C 0.688 -1.063 -0.089
C -0.204 -0.249 0.769
C 0.008 0.667 1.746
C -1.285 1.136 2.149
C -2.181 0.469 1.386
O -1.544 -0.384 0.537
H 1.844 -1.038 -3.044
H -0.905 -0.657 -1.860
H 1.023 1.891 -0.998
H 1.639 -1.232 0.408
H 0.230 -2.037 -0.279
H 0.967 0.971 2.125
H -1.511 1.865 2.906
H -3.253 0.475 1.329